# Geometry, computed (gas phase, Å, at the energy minimum)

21
C5H13O2P
H 0.891 0.292 1.992
P -0.219 0.371 -0.903
H 1.947 1.255 -0.401
H -0.853 0.551 2.014
H -0.179 -0.959 2.614
H -2.598 0.400 -1.034
O 0.803 -2.617 -0.907
C -0.075 -0.193 1.847
C -0.167 -0.828 0.462
H -1.893 1.925 -1.588
O 0.070 -0.271 -2.210
C -1.838 1.150 -0.824
H 0.636 -2.019 -1.652
H 0.684 2.199 0.422
C 0.993 -1.804 0.221
H -2.025 1.595 0.153
H 1.936 -1.243 0.159
H 1.072 -2.468 1.083
H 0.956 2.388 -1.325
H -1.092 -1.406 0.376
C 0.949 1.680 -0.498

Structure: C[C@H](CO)P(C)(C)=O

14
C5H4BrF3O
F -0.399 1.947 -2.014
H 1.365 -0.199 -0.295
C 0.498 0.448 -0.423
C -0.294 -1.103 2.225
F 0.577 0.176 -2.769
H 0.584 1.239 0.321
C -1.016 -1.014 1.105
O -1.622 -0.442 -1.056
H -0.668 -1.656 3.072
H -1.971 -1.525 1.118
F 1.740 1.758 -1.889
C -0.774 -0.341 -0.195
Br 1.394 -0.368 2.591
C 0.585 1.079 -1.790

Structure: O=C(/C=C\Br)CC(F)(F)F

20
C6H12N2
H 1.122 -1.627 -1.873
H -2.467 1.827 1.591
C 0.761 -1.808 0.873
H 1.684 -2.317 1.149
N -0.835 0.726 0.906
H -0.174 1.333 1.375
N -1.732 3.486 -0.995
H 0.227 -1.537 1.782
C 1.757 -0.971 -1.275
C -1.907 2.600 -0.272
H 0.143 -2.515 0.316
H -0.945 -0.490 -0.768
H 0.001 0.975 -1.037
H 1.711 0.089 0.579
C -2.061 1.453 0.653
H -2.796 0.774 0.223
H 2.683 -1.507 -1.066
C -0.221 0.188 -0.303
H 1.999 -0.096 -1.877
C 1.052 -0.583 0.017

Structure: CC(C)CNCC#N

24
C10H7FN4O2
C -2.000 0.555 0.849
C 2.923 1.232 -2.123
H 3.558 2.081 -1.893
C 1.158 -0.308 -1.084
C -1.313 1.053 -2.277
F -2.989 1.430 0.768
C -1.003 0.517 -0.081
H 0.751 -0.383 -2.095
C 0.153 -1.323 0.973
O -1.040 1.497 -1.092
H 1.849 -1.147 -0.975
N -2.754 -0.590 2.947
H 0.968 -2.029 1.036
C -1.936 -0.381 1.900
H 3.529 0.350 -2.326
C 1.978 0.974 -0.982
N -1.519 0.697 -3.361
N -1.045 -2.087 3.033
C 0.088 -0.403 -0.039
H -2.541 -1.990 4.393
H 2.344 1.440 -3.024
O 1.866 1.724 -0.041
N -2.155 -1.600 3.549
C -0.871 -1.308 1.945

Structure: CC(=O)Cc1cc2n[nH]nc2c(F)c1OC#N

27
C13H11NO2
C -5.333 -1.206 1.378
H 2.801 -0.757 -0.305
O 4.110 1.157 -1.119
H -3.996 0.916 0.475
C -3.368 0.049 0.618
C 2.145 0.096 -0.437
H -1.585 1.032 -0.025
C 0.996 0.309 0.497
H 4.698 3.135 -0.890
C 4.805 2.315 -1.596
C 0.259 -0.969 0.234
H 0.700 1.197 1.025
H 4.408 2.621 -2.560
H 5.843 2.016 -1.684
H -3.565 -3.182 1.641
C 0.735 -0.107 -0.895
N -6.466 -1.260 1.612
C -3.930 -1.140 1.089
H 0.780 -1.905 0.416
H -1.147 -3.065 1.140
C -2.013 0.107 0.339
C -1.197 -1.012 0.524
H 0.194 0.390 -1.679
C -3.126 -2.265 1.277
O 2.225 2.381 -1.137
C -1.770 -2.193 0.994
C 2.798 1.340 -0.931

Structure: COC(=O)[C@@H]1[C@H]2[C@H](c3ccc(C#N)cc3)[C@@H]12